(CsCl)16 clusters by shape (from a machine-learned potential, ±1.7 kJ/mol), computed

shape                        neighbours per atom  length × width × height (Å)  energy above the lowest of the shapes tried (kJ/mol)
block of 2 × 4 × 4 atoms     4.0                  10.2 × 10.2 × 3.5            0
stack of 4 rings of 8 atoms  3.5                  10.1 × 8.2 × 8.2             153
hollow cage                  3.0                  11.1 × 10.3 × 10.3           279

Lowest (Å):
Cs 0.117 0.293 0.297
Cl 0.133 0.215 3.571
Cs 0.021 0.178 6.939
Cl 0.186 0.320 10.229
Cl 0.129 3.568 0.216
Cs 0.027 3.596 3.598
Cl 0.077 3.551 7.001
Cs 0.021 3.609 10.373
Cs 0.034 6.938 0.181
Cl 0.096 6.998 3.554
Cs 0.017 6.955 6.956
Cl 0.126 6.978 10.338
Cl 0.192 10.228 0.329
Cs 0.023 10.369 3.618
Cl 0.116 10.337 6.990
Cs 0.107 10.252 10.265
Cl 3.317 0.325 0.325
Cs 3.489 0.184 3.614
Cl 3.377 0.219 6.984
Cs 3.386 0.292 10.258
Cs 3.484 3.614 0.180
Cl 3.433 3.556 3.553
Cs 3.480 3.600 6.957
Cl 3.377 3.567 10.339
Cl 3.390 6.985 0.217
Cs 3.499 6.960 3.599
Cl 3.421 7.003 7.001
Cs 3.481 6.937 10.372
Cs 3.392 10.261 0.301
Cl 3.378 10.342 3.576
Cs 3.472 10.376 6.946
Cl 3.307 10.227 10.236